**Calculated bond strengths (isolated molecules, 298.15 K, from a machine-learned potential, ±0.02 eV)**

**C#CC1C(NO)CCC1C(=O)O**

bond	radicals formed	bond dissociation enthalpy (eV)
C-C	[C]#C + O=C(O)C1[CH]C(NO)CC1	5.380
C-N	C#CC1[CH]CCC1C(=O)O + [NH]O	3.108
N-O	C#CC1C([NH])CCC1C(=O)O + hydroxyl radical, [OH]	2.811
C-C	C#CC1[CH]CCC1NO + O=[C]O	3.951
C-O	C#CC1C([C]=O)CCC1NO + hydroxyl radical, [OH]	4.730
C-H	[C]#CC1C(NO)CCC1C(=O)O + hydrogen atom, [H]	5.778
C-H	C#C[C]1C(NO)CCC1C(=O)O + hydrogen atom, [H]	3.815
C-H	C#CC1[C](NO)CCC1C(=O)O + hydrogen atom, [H]	4.146
N-H	C#CC1C([N]O)CCC1C(=O)O + hydrogen atom, [H]	3.606
O-H	C#CC1C(N[O])CCC1C(=O)O + hydrogen atom, [H]	3.323
C-H	C#CC1C(NO)[CH]CC1C(=O)O + hydrogen atom, [H]	4.277
C-H	C#CC1C(NO)C[CH]C1C(=O)O + hydrogen atom, [H]	4.172
C-H	C#CC1[C](C(=O)O)CCC1NO + hydrogen atom, [H]	3.975
O-H	C#CC1C(NO)CCC1C([O])=O + hydrogen atom, [H]	4.659

**FC(F)(F)c1cnccc1Br**

bond	radicals formed	bond dissociation enthalpy (eV)
C-F	fluorine atom, [F] + F[C](F)c1cnccc1Br	5.177
C-C	F[C](F)F + Brc1[c]cncc1	4.679
C-Br	FC(F)(F)c1[c]ccnc1 + bromine atom, [Br]	3.444
C-H	FC(F)(F)c1[c]nccc1Br + hydrogen atom, [H]	4.694
C-H	FC(F)(F)c1cn[c]cc1Br + hydrogen atom, [H]	4.685
C-H	FC(F)(F)c1cnc[c]c1Br + hydrogen atom, [H]	4.980

**COC(=O)C1CCC=C1B(O)O**

bond	radicals formed	bond dissociation enthalpy (eV)
C-O	methyl radical, [CH3] + [O]C(=O)C1CCC=C1B(O)O	3.933
C-O	methoxy radical, C[O] + O=[C]C1CCC=C1B(O)O	4.391
C-C	CO[C]=O + OB(O)C1=CCC[CH]1	3.577
C-B	COC(=O)C1[C]=CCC1 + O[B]O	5.392
B-O	COC(=O)C1CCC=C1[B]O + hydroxyl radical, [OH]	6.709
C-H	[CH2]OC(=O)C1CCC=C1B(O)O + hydrogen atom, [H]	4.334
C-H	COC(=O)[C]1CCC=C1B(O)O + hydrogen atom, [H]	3.517
C-H	COC(=O)C1[CH]CC=C1B(O)O + hydrogen atom, [H]	4.309
C-H	COC(=O)C1C[CH]C=C1B(O)O + hydrogen atom, [H]	3.590
C-H	COC(=O)C1CC[C]=C1B(O)O + hydrogen atom, [H]	4.931
O-H	COC(=O)C1CCC=C1B([O])O + hydrogen atom, [H]	5.229

**C=CC1OC1C(F)F**

bond	radicals formed	bond dissociation enthalpy (eV)
C-C	vinyl radical, [CH]=C + FC(F)C1[CH]O1	4.641
C-C	C=CC1[CH]O1 + F[CH]F	4.211
C-F	C=CC1OC1[CH]F + fluorine atom, [F]	5.064
C-H	[CH]=CC1OC1C(F)F + hydrogen atom, [H]	4.894
C-H	C=[C]C1OC1C(F)F + hydrogen atom, [H]	4.733
C-H	C=C[C]1OC1C(F)F + hydrogen atom, [H]	4.048
C-H	C=CC1O[C]1C(F)F + hydrogen atom, [H]	4.499
C-H	C=CC1OC1[C](F)F + hydrogen atom, [H]	4.346

**CC(=O)N1CCC(Oc2nnn(CO)n2)(N(C)C)C1(F)C(S)CO**

bond	radicals formed	bond dissociation enthalpy (eV)
C-C	methyl radical, [CH3] + CN(C)C1(Oc2nnn(CO)n2)CCN([C]=O)C1(F)C(S)CO	3.818
C-N	acetyl radical, C[C]=O + CN(C)C1(Oc2nnn(CO)n2)CC[N]C1(F)C(S)CO	3.885
C-O	CC(=O)N1CC[C](N(C)C)C1(F)C(S)CO + [O]c1nnn(CO)n1	2.689
C-O	CC(=O)N1CCC([O])(N(C)C)C1(F)C(S)CO + OCn1n[c]nn1	4.739
C-N	CC(=O)N1CCC(OC2=N[N]N=N2)(N(C)C)C1(F)C(S)CO + [CH2]O	3.771
C-O	[CH2]n1nnc(OC2(N(C)C)CCN(C(C)=O)C2(F)C(S)CO)n1 + hydroxyl radical, [OH]	3.947
C-N	CC(=O)N1CC[C](Oc2nnn(CO)n2)C1(F)C(S)CO + C[N]C	3.444
C-N	C[N]C1(Oc2nnn(CO)n2)CCN(C(C)=O)C1(F)C(S)CO + methyl radical, [CH3]	3.354
C-F	CC(=O)N1CCC(Oc2nnn(CO)n2)(N(C)C)[C]1C(S)CO + fluorine atom, [F]	4.714
C-C	CC(=O)N1CCC(Oc2nnn(CO)n2)(N(C)C)[C]1F + OC[CH]S	3.235
C-S	CC(=O)N1CCC(Oc2nnn(CO)n2)(N(C)C)C1(F)[CH]CO + sulfanyl radical, [SH]	3.090
C-C	CC(=O)N1CCC(Oc2nnn(CO)n2)(N(C)C)C1(F)[CH]S + [CH2]O	3.334
C-O	[CH2]C(S)C1(F)N(C(C)=O)CCC1(Oc1nnn(CO)n1)N(C)C + hydroxyl radical, [OH]	4.056
C-H	[CH2]C(=O)N1CCC(Oc2nnn(CO)n2)(N(C)C)C1(F)C(S)CO + hydrogen atom, [H]	4.333
C-H	CC(=O)N1[CH]CC(Oc2nnn(CO)n2)(N(C)C)C1(F)C(S)CO + hydrogen atom, [H]	4.067
C-H	CC(=O)N1C[CH]C(Oc2nnn(CO)n2)(N(C)C)C1(F)C(S)CO + hydrogen atom, [H]	4.425
C-H	CC(=O)N1CCC(Oc2nnn([CH]O)n2)(N(C)C)C1(F)C(S)CO + hydrogen atom, [H]	3.972
O-H	CC(=O)N1CCC(Oc2nnn(C[O])n2)(N(C)C)C1(F)C(S)CO + hydrogen atom, [H]	4.700
C-H	[CH2]N(C)C1(Oc2nnn(CO)n2)CCN(C(C)=O)C1(F)C(S)CO + hydrogen atom, [H]	4.086
C-H	CC(=O)N1CCC(Oc2nnn(CO)n2)(N(C)C)C1(F)[C](S)CO + hydrogen atom, [H]	3.949
S-H	CC(=O)N1CCC(Oc2nnn(CO)n2)(N(C)C)C1(F)C([S])CO + hydrogen atom, [H]	3.818
C-H	CC(=O)N1CCC(Oc2nnn(CO)n2)(N(C)C)C1(F)C(S)[CH]O + hydrogen atom, [H]	4.077
O-H	CC(=O)N1CCC(Oc2nnn(CO)n2)(N(C)C)C1(F)C(S)C[O] + hydrogen atom, [H]	4.571

**CSCCCNC(C)=O**

bond	radicals formed	bond dissociation enthalpy (eV)
C-S	methyl radical, [CH3] + CC(=O)NCCC[S]	3.207
C-S	C[S] + [CH2]CCNC(C)=O	3.199
C-C	[CH2]SC + [CH2]CNC(C)=O	3.615
C-C	[CH2]CSC + [CH2]NC(C)=O	3.616
C-N	[CH2]CCSC + CC([NH])=O	4.199
C-N	CSCCC[NH] + acetyl radical, C[C]=O	4.191
C-C	CSCCCN[C]=O + methyl radical, [CH3]	3.830
C-H	[CH2]SCCCNC(C)=O + hydrogen atom, [H]	4.056
C-H	CS[CH]CCNC(C)=O + hydrogen atom, [H]	4.000
C-H	CSC[CH]CNC(C)=O + hydrogen atom, [H]	4.273
C-H	CSCC[CH]NC(C)=O + hydrogen atom, [H]	4.015
N-H	CSCCC[N]C(C)=O + hydrogen atom, [H]	4.687
C-H	[CH2]C(=O)NCCCSC + hydrogen atom, [H]	4.264

**CC(CN)OC(F)(F)F**

bond	radicals formed	bond dissociation enthalpy (eV)
C-C	methyl radical, [CH3] + NC[CH]OC(F)(F)F	3.959
C-C	C[CH]OC(F)(F)F + [CH2]N	3.612
C-N	[CH2]C(C)OC(F)(F)F + amino radical, [NH2]	3.815
C-O	C[CH]CN + [O]C(F)(F)F	4.407
C-O	CC([O])CN + F[C](F)F	4.575
C-F	CC(CN)O[C](F)F + fluorine atom, [F]	5.552
C-H	[CH2]C(CN)OC(F)(F)F + hydrogen atom, [H]	4.480
C-H	C[C](CN)OC(F)(F)F + hydrogen atom, [H]	4.322
C-H	CC([CH]N)OC(F)(F)F + hydrogen atom, [H]	3.992
N-H	CC(C[NH])OC(F)(F)F + hydrogen atom, [H]	4.402

**CCc1cccc(CCNC(C)=O)c1**

bond	radicals formed	bond dissociation enthalpy (eV)
C-C	methyl radical, [CH3] + [CH2]c1cccc(CCNC(C)=O)c1	3.361
C-C	ethyl radical, [CH2]C + CC(=O)NCCc1c[c]ccc1	4.432
C-C	CCc1c[c]ccc1 + [CH2]CNC(C)=O	4.538
C-C	[CH2]c1cccc(CC)c1 + [CH2]NC(C)=O	3.152
C-N	[CH2]Cc1cccc(CC)c1 + CC([NH])=O	4.229
C-N	CCc1cccc(CC[NH])c1 + acetyl radical, C[C]=O	4.229
C-C	CCc1cccc(CCN[C]=O)c1 + methyl radical, [CH3]	3.837
C-H	[CH2]Cc1cccc(CCNC(C)=O)c1 + hydrogen atom, [H]	4.415
C-H	C[CH]c1cccc(CCNC(C)=O)c1 + hydrogen atom, [H]	3.783
C-H	CCc1[c]ccc(CCNC(C)=O)c1 + hydrogen atom, [H]	4.891
C-H	CCc1c[c]cc(CCNC(C)=O)c1 + hydrogen atom, [H]	4.873
C-H	CCc1cc[c]c(CCNC(C)=O)c1 + hydrogen atom, [H]	4.877
C-H	CCc1cccc([CH]CNC(C)=O)c1 + hydrogen atom, [H]	3.919
C-H	CCc1cccc(C[CH]NC(C)=O)c1 + hydrogen atom, [H]	4.053
N-H	CCc1cccc(CC[N]C(C)=O)c1 + hydrogen atom, [H]	4.696
C-H	[CH2]C(=O)NCCc1cccc(CC)c1 + hydrogen atom, [H]	4.271
C-H	CCc1[c]c(CCNC(C)=O)ccc1 + hydrogen atom, [H]	4.873